# Heats of reaction, computed (isolated molecules, 298.15 K, machine-learned potential, ±3 kJ/mol)

reaction: ΔH (kJ/mol); ΔG (kJ/mol); log10 K
- CSCC(C)(Cl)C#N + Cl = CSCC(C)C#N + ClCl: 113.2; 109.0; -19.1
- CCC(F)(F)F + CCSC = CSCC(C)C(F)(F)F + C: -13.0; -2.3; 0.4
- CSCC(C)Cc1ccc([N+](=O)[O-])cc1 + O = CSCC(C)Cc1ccccc1 + O[N+](=O)[O-]: 130.9; 124.5; -21.8